Conformers (calculated, gas phase, atoms numbered as in the SMILES, hydrogens last, ±0.4 kJ/mol)

**OCCCC(O)(O)c1ccco1**

conformer: shape, energy above the lowest (kJ/mol)
1: H13-O1-C2-C3 -38°; O1-C2-C3-C4 -66°; C2-C3-C4-C5 64°; C3-C4-C5-O6 43°; C4-C5-O6-H20 172°; hydrogen bond O7-H···O1 1.80 Å, 0.0
2: H13-O1-C2-C3 83°; O1-C2-C3-C4 -69°; C2-C3-C4-C5 61°; C3-C4-C5-O6 38°; C4-C5-O6-H20 -61°; hydrogen bond O1-H···O7 1.93 Å; hydrogen bond O6-H···O1 2.02 Å, 1.2
3: H13-O1-C2-C3 169°; O1-C2-C3-C4 -59°; C2-C3-C4-C5 106°; C3-C4-C5-O6 -50°; C4-C5-O6-H20 -19°; hydrogen bond O6-H···O1 1.87 Å, 9.4
4: H13-O1-C2-C3 -63°; O1-C2-C3-C4 -43°; C2-C3-C4-C5 -57°; C3-C4-C5-O6 65°; C4-C5-O6-H20 19°; hydrogen bond O6-H···O1 2.02 Å, 9.7
5: H13-O1-C2-C3 -78°; O1-C2-C3-C4 -61°; C2-C3-C4-C5 102°; C3-C4-C5-O6 -52°; C4-C5-O6-H20 -24°; hydrogen bond O6-H···O1 1.95 Å, 11.5

**OCCCC(O)(O)c1ccncc1**

1: H14-O1-C2-C3 176°; O1-C2-C3-C4 -75°; C2-C3-C4-C5 82°; C3-C4-C5-O6 54°; C4-C5-O6-H21 -175°; hydrogen bond O7-H···O1 1.77 Å, 0.0
2: H14-O1-C2-C3 59°; O1-C2-C3-C4 46°; C2-C3-C4-C5 48°; C3-C4-C5-O6 -80°; C4-C5-O6-H21 28°; hydrogen bond O6-H···O1 1.85 Å, 4.9
3: H14-O1-C2-C3 62°; O1-C2-C3-C4 -78°; C2-C3-C4-C5 77°; C3-C4-C5-O6 -67°; C4-C5-O6-H21 -177°; hydrogen bond O1-H···O6 1.88 Å, 7.1
4: H14-O1-C2-C3 -78°; O1-C2-C3-C4 50°; C2-C3-C4-C5 56°; C3-C4-C5-O6 -72°; C4-C5-O6-H21 -179°; hydrogen bond O1-H···O6 2.06 Å, 8.6
5: H14-O1-C2-C3 180°; O1-C2-C3-C4 -64°; C2-C3-C4-C5 174°; C3-C4-C5-O6 -61°; C4-C5-O6-H21 -54°, 8.8